Computed conformers (isolated molecules, atoms numbered as in the SMILES, hydrogens last, ±0.1 kcal/mol)

CCC/N=C(/Cc1ccncc1)OC

{"conformer": "1", "shape": "C1-C2-C3-N4 63°; C2-C3-N4-C5 -173°; N4-C5-C6-C7 -102°; C5-C6-C7-C8 -141°; N4-C5-O13-C14 -176°", "energy_above_the_lowest_kcal_per_mol": 0.00}
{"conformer": "2", "shape": "C1-C2-C3-N4 64°; C2-C3-N4-C5 -178°; N4-C5-C6-C7 105°; C5-C6-C7-C8 147°; N4-C5-O13-C14 172°", "energy_above_the_lowest_kcal_per_mol": 0.11}
{"conformer": "3", "shape": "C1-C2-C3-N4 -177°; C2-C3-N4-C5 -85°; N4-C5-C6-C7 -105°; C5-C6-C7-C8 -142°; N4-C5-O13-C14 -169°", "energy_above_the_lowest_kcal_per_mol": 0.26}
{"conformer": "4", "shape": "C1-C2-C3-N4 180°; C2-C3-N4-C5 -178°; N4-C5-C6-C7 -103°; C5-C6-C7-C8 41°; N4-C5-O13-C14 -174°", "energy_above_the_lowest_kcal_per_mol": 0.34}

CC/N=C(\C)OC

{"conformer": "1", "shape": "C1-C2-N3-C4 179°; N3-C4-O6-C7 0°", "energy_above_the_lowest_kcal_per_mol": 0.00}
{"conformer": "2", "shape": "C1-C2-N3-C4 -100°; N3-C4-O6-C7 1°", "energy_above_the_lowest_kcal_per_mol": 0.02}

CC/N=C(/CC#N)OC

{"conformer": "1", "shape": "C1-C2-N3-C4 -176°; N3-C4-C5-C6 114°; N3-C4-O8-C9 170°", "energy_above_the_lowest_kcal_per_mol": 0.00}
{"conformer": "2", "shape": "C1-C2-N3-C4 -87°; N3-C4-C5-C6 -115°; N3-C4-O8-C9 -164°", "energy_above_the_lowest_kcal_per_mol": 0.04}
{"conformer": "3", "shape": "C1-C2-N3-C4 -176°; N3-C4-C5-C6 -111°; N3-C4-O8-C9 -176°", "energy_above_the_lowest_kcal_per_mol": 0.04}
{"conformer": "4", "shape": "C1-C2-N3-C4 -87°; N3-C4-C5-C6 112°; N3-C4-O8-C9 176°", "energy_above_the_lowest_kcal_per_mol": 0.29}